Calculated bond lengths and angles (gas phase, atoms numbered as in the SMILES, hydrogens last)

**C=C[C@@H]1CCC[C@]2(C(=O)c3ncc4nnoc4n3)SC[C@@H](C)[C@H]12**

bond     length (Å)
C1=C2    1.333
C2-C3    1.503
C3-C4    1.527
C4-C5    1.523
C5-C6    1.527
C6-C7    1.532
C7-C8    1.522
C8=O9    1.209
C8-C10   1.519
C10:N11  1.346
N11:C12  1.327
C12:C13  1.387
C13:N14  1.385
N14:N15  1.240
N15:O16  1.491
O16:C17  1.323
C17:N18  1.324
C7-S19   1.838
S19-C20  1.821
C20-C21  1.527
C21-C22  1.523
C21-C23  1.535
C23-C3   1.542
C23-C7   1.547
N18:C10  1.336
C17:C13  1.385

angle       value (degrees)
C1-C2-C3    123.5
C2-C3-C4    112.3
C2-C3-C23   113.5
C4-C3-C23   111.6
C3-C4-C5    110.4
C4-C5-C6    111.2
C5-C6-C7    112.8
C6-C7-C8    110.3
C6-C7-S19   111.0
C6-C7-C23   112.2
C8-C7-S19   105.2
C8-C7-C23   113.4
S19-C7-C23  104.4
C7-C8-O9    123.0

**C=Cc1cscc1C(=O)O**

bond    length (Å)
C1=C2   1.336
C2-C3   1.467
C3:C4   1.371
C4:S5   1.709
S5:C6   1.697
C6:C7   1.372
C7-C8   1.472
C8=O9   1.206
C8-O10  1.352
C7:C3   1.437

angle      value (degrees)
C1-C2-C3   123.5
C2-C3-C4   123.8
C2-C3-C7   125.6
C4-C3-C7   110.6
C3-C4-S5   112.7
C4-S5-C6   92.1
S5-C6-C7   111.7
C6-C7-C8   122.3
C6-C7-C3   112.8
C8-C7-C3   124.8
C7-C8-O9   125.9
C7-C8-O10  112.2
O9-C8-O10  121.9

**C#CC/C=C/c1cccc(C(C)=O)c1**

bond     length (Å)
C1#C2    1.205
C2-C3    1.460
C3-C4    1.504
C4=C5    1.335
C5-C6    1.468
C6:C7    1.399
C7:C8    1.389
C8:C9    1.389
C9:C10   1.397
C10-C11  1.496
C11-C12  1.507
C11=O13  1.215
C10:C14  1.392
C14:C6   1.395

angle        value (degrees)
C1-C2-C3     179.7
C2-C3-C4     114.7
C3-C4-C5     124.9
C4-C5-C6     125.8
C5-C6-C7     118.8
C5-C6-C14    123.1
C7-C6-C14    118.2
C6-C7-C8     121.2
C7-C8-C9     120.0
C8-C9-C10    119.7
C9-C10-C11   122.1
C9-C10-C14   119.8
C11-C10-C14  118.1
C10-C11-C12  118.5

**CS(=O)(=O)CC(=O)Nc1cccc(N)c1**

bond     length (Å)
C1-S2    1.763
S2=O3    1.440
S2=O4    1.430
S2-C5    1.779
C5-C6    1.527
C6=O7    1.217
C6-N8    1.355
N8-C9    1.409
C9:C10   1.397
C10:C11  1.386
C11:C12  1.388
C12:C13  1.395
C13-N14  1.394
C13:C15  1.397
C15:C9   1.391

angle       value (degrees)
C1-S2-O3    108.2
C1-S2-O4    108.9
C1-S2-C5    103.7
O3-S2-O4    119.6
O3-S2-C5    107.4
O4-S2-C5    107.9
S2-C5-C6    115.7
C5-C6-O7    119.6
C5-C6-N8    114.3
O7-C6-N8    126.1
C6-N8-C9    128.3
N8-C9-C10   116.4
N8-C9-C15   122.9
C10-C9-C15  120.7